**Calculated heats of reaction (isolated molecules, 298.15 K, ±0.5 kcal/mol)**

reaction                                                                       type                                           reaction enthalpy (kcal/mol)  Gibbs energy of reaction (kcal/mol)
O=C(O)CC1=CCC1 + hydrogen, [H][H] -> carboxymethylcyclobutane, O=C(O)CC1CCC1   hydrogenation of the C=C bond                  -31.4                         -22.3
O=C(O)CC1=CCC1 -> CC1=CCC1 + carbon dioxide, O=C=O                             loss of carbon dioxide                         -8.0                          -18.4
O=C(O)CC1=CCC1 + chlorine, ClCl -> O=C(O)C(Cl)C1=CCC1 + hydrogen chloride, Cl  chlorination of a saturated carbon             -24.7                         -24.2
O=C(O)CC1=CCC1 + hydrogen chloride, Cl -> O=C(O)CC1CCC1Cl                      addition of hydrogen chloride to the C=C bond  -19.9                         -8.8